**Tautomeric equilibria, calculated (gas phase, 298.15 K, from a machine-learned potential, ±0.6 kcal/mol)**

tautomer A: tautomer B | ΔH (A to B) (kcal/mol) | ΔG (A to B) (kcal/mol)
C=C(O)Oc1cnc(C(=C)O)cn1: CC(=O)Oc1cnc(C(C)=O)cn1 | -30.6 | -32.4
C=C(O)c1cnc(OC(C)=O)cn1: CC(=O)Oc1cnc(C(C)=O)cn1 | -8.7 | -9.5
C=C(O)Oc1cnc(C(C)=O)cn1: CC(=O)Oc1cnc(C(C)=O)cn1 | -21.1 | -22.2